Computed positions (Å), relaxed molecules. Atoms in the order of the SMILES, hydrogens last

atom  x (Å)   y (Å)   z (Å)
F1    4.312   -0.746  -0.638
C2    3.081   -0.563  -1.169
O3    2.462   0.624   -0.823
C4    1.918   -0.624  -0.302
C5    0.551   -1.006  -0.793
C6    -0.533  -0.232  -0.088
C7    -1.354  -0.849  0.853
C8    -2.332  -0.124  1.526
C9    -2.498  1.230   1.263
C10   -1.681  1.855   0.325
C11   -0.706  1.129   -0.346
H12   3.071   -0.838  -2.216
H13   2.114   -0.750  0.757
H14   0.507   -0.830  -1.868
H15   0.410   -2.076  -0.626
H16   -1.229  -1.904  1.059
H17   -2.963  -0.617  2.253
H18   -3.258  1.795   1.784
H19   -1.806  2.908   0.117
H20   -0.065  1.618   -1.068

Bonds of each atom but hydrogen, with their lengths:
F1: C2 1.353
C2: F1 1.353, O3 1.383, C4 1.452, H12 1.083
O3: C2 1.383, C4 1.458
C4: C2 1.452, O3 1.458, C5 1.502, H13 1.084
C5: C4 1.502, C6 1.507, H14 1.090, H15 1.092
C6: C5 1.507, C7 1.393, C11 1.396
C7: C6 1.393, C8 1.391, H16 1.082
C8: C7 1.391, C9 1.389, H17 1.082
C9: C8 1.389, C10 1.392, H18 1.081
C10: C9 1.392, C11 1.389, H19 1.081
C11: C6 1.396, C10 1.389, H20 1.082

Aromatic bonds: C6:C7, C6:C11, C7:C8, C8:C9, C9:C10, C10:C11

SMILES: F[C@@H]1O[C@H]1Cc1ccccc1

atom  x (Å)   y (Å)   z (Å)
Cl1   -3.382  -2.280  2.123
C2    -1.920  -1.741  1.370
C3    -1.804  -1.791  -0.012
C4    -0.628  -1.350  -0.608
C5    0.430   -0.865  0.158
C6    1.679   -0.329  -0.487
C7    1.685   1.198   -0.495
Cl8   3.274   1.777   -1.094
C9    0.606   1.775   -1.357
C10   -0.701  2.098   -0.789
O11   0.248   3.125   -1.095
C12   0.289   -0.837  1.546
C13   -0.879  -1.270  2.159
H14   -2.622  -2.169  -0.607
H15   -0.536  -1.384  -1.685
H16   1.766   -0.687  -1.514
H17   2.564   -0.671  0.051
H18   1.584   1.593   0.515
H19   0.674   1.524   -2.411
H20   -0.872  1.932   0.267
H21   -1.575  2.075   -1.425
H22   1.105   -0.473  2.159
H23   -0.985  -1.248  3.233

Bonds of each atom but hydrogen, with their lengths:
Cl1: C2 1.731
C2: Cl1 1.731, C3 1.388, C13 1.389
C3: C2 1.388, C4 1.390, H14 1.080
C4: C3 1.390, C5 1.393, H15 1.081
C5: C4 1.393, C6 1.504, C12 1.395
C6: C5 1.504, C7 1.527, H16 1.091, H17 1.091
C7: C6 1.527, Cl8 1.794, C9 1.497, H18 1.089
Cl8: C7 1.794
C9: C7 1.497, C10 1.461, O11 1.421, H19 1.086
C10: C9 1.461, O11 1.431, H20 1.083, H21 1.081
O11: C9 1.421, C10 1.431
C12: C5 1.395, C13 1.388, H22 1.084
C13: C2 1.389, C12 1.388, H23 1.079

Aromatic bonds: C2:C3, C2:C13, C3:C4, C4:C5, C5:C12, C12:C13

SMILES: Clc1ccc(C[C@@H](Cl)[C@H]2CO2)cc1